## Tautomeric equilibria (computed, gas phase, 298.15 K, ±1.7 kJ/mol)

| tautomer A | tautomer B | ΔH (A to B) (kJ/mol) | ΔG (A to B) (kJ/mol) | B at equilibrium (%) |
| --- | --- | --- | --- | --- |
| S=C1CC=CC=C1Br | Sc1ccccc1Br | -112.9 | -112.7 | >99 |
| S=C1CC=CC=C1Cl | Sc1ccccc1Cl | -113.6 | -113.2 | >99 |
| C=C1CC(=O)CC=C1S | Cc1cc(O)ccc1S | -93.0 | -92.7 | >99 |
| C=C1CC(O)=CC=C1S | Cc1cc(O)ccc1S | -117.1 | -118.3 | >99 |
| C=C1CC(=O)CCC1=S | Cc1cc(O)ccc1S | -97.9 | -99.6 | >99 |
| CC1=CC(=O)CCC1=S | Cc1cc(O)ccc1S | -65.1 | -66.0 | >99 |
| N=C1C=C(S)C=CC1N | Nc1ccc(S)cc1N | -127.9 | -125.7 | >99 |
| N=C1CCC(=S)C=C1N | Nc1ccc(S)cc1N | -64.0 | -67.6 | >99 |
| N=C1CC=C(S)CC1=N | Nc1ccc(S)cc1N | -129.2 | -129.1 | >99 |
| N=C1C=CC(S)=CC1N | Nc1ccc(S)cc1N | -133.7 | -133.7 | >99 |
| C=CC1=COCC1=S | C=Cc1cocc1S | -17.2 | -18.8 | >99 |